# Geometry, calculated (isolated molecules, Å, at the energy minimum)

## COC(=O)/C=C/C(=O)COc1ccccc1, C12H12O4

Rotational constants (GHz): 0.734, 0.291, 0.244

28
C12H12O4
H 2.26 3.80 -3.26
H 3.89 3.71 -2.52
H -2.62 -2.16 -1.05
C 0.07 -3.78 0.25
H 1.37 2.48 0.83
H -2.06 -0.06 2.82
H 1.14 -3.14 1.98
C -1.00 -3.50 -0.61
C -0.38 1.45 0.25
C 1.24 2.31 -1.37
C 0.32 -2.94 1.31
C -1.54 -1.55 0.68
C -0.48 -1.81 1.54
O -0.29 1.73 2.61
C -0.85 1.24 1.65
H 3.12 2.25 -3.20
H -0.26 -1.17 2.38
H -2.96 1.12 1.86
H -0.97 1.06 -0.57
O 0.66 1.96 -2.37
H 0.69 -4.65 0.08
C 2.95 3.19 -2.69
H -1.20 -4.15 -1.45
O -2.38 -0.48 0.80
C 0.77 2.10 0.02
C -2.12 0.43 1.85
C -1.80 -2.39 -0.40
O 2.42 2.95 -1.38

## COC(=O)/C=C\C(=O)COc1ccccc1, C12H12O4

Rotational constants (GHz): 0.815, 0.420, 0.322

28
C12H12O4
O -0.28 -1.62 1.88
O -1.02 0.39 -0.73
C 2.09 2.84 0.49
H 1.67 -2.32 2.00
C -2.03 -1.37 -1.99
C 0.99 2.59 1.31
H 1.19 1.00 -2.21
C -1.99 -2.20 0.41
H -1.13 0.37 -2.80
C 1.11 -1.41 2.17
C 0.03 1.19 -0.40
C -0.95 -0.30 -1.96
H -3.67 -2.16 -0.83
H 1.50 -0.61 1.54
O 0.32 -2.20 -0.20
H 0.93 3.04 2.29
H 0.01 -0.80 -2.08
C 1.12 1.44 -1.22
C -0.04 1.77 0.87
H -2.54 -2.59 1.25
C -0.53 -2.00 0.63
H -0.90 1.56 1.49
H 2.89 3.48 0.84
H 1.14 -1.12 3.22
C 2.15 2.26 -0.77
O -2.45 -1.75 -3.06
C -2.62 -1.93 -0.74
H 3.00 2.45 -1.41

## COC(=O)/C=C\C(=O)CS, C6H8O3S

Rotational constants (GHz): 2.395, 0.537, 0.520

18
C6H8O3S
C 0.64 -1.02 -0.82
C -0.62 -1.05 -0.04
H -3.07 -1.87 0.34
H 1.05 -1.97 -1.12
O -1.05 -2.31 0.12
O 0.19 2.16 -1.73
H -2.16 -2.01 1.86
H 0.20 2.89 0.71
O -1.19 -0.08 0.39
H 0.73 1.29 1.30
H 2.13 0.12 -1.74
S 2.61 2.57 0.70
C 0.67 1.50 -0.84
C 1.22 0.13 -1.15
H -2.50 -3.48 0.89
H 2.56 3.50 -0.26
C -2.28 -2.42 0.86
C 0.88 2.05 0.54